Conformers (calculated, isolated molecules, atoms numbered as in the SMILES, hydrogens last, from a machine-learned potential, ±0.1 kcal/mol):

**CC(C)[C@@H]1CCCC[C@@](S)(S(=O)(=O)N(C(F)F)C(F)F)C1**

{"conformer": "1", "shape": "C1-C2-C4-C5 66°; C8-C9-S10-H38 -169°; C8-C9-S11-O12 57°; C9-S11-N14-C15 108°; S11-N14-C15-F16 61°", "relative_energy_kcal_per_mol": 0.00}
{"conformer": "2", "shape": "C1-C2-C4-C5 59°; C8-C9-S10-H38 51°; C8-C9-S11-O12 69°; C9-S11-N14-C15 95°; S11-N14-C15-F16 98°", "relative_energy_kcal_per_mol": 0.08}
{"conformer": "3", "shape": "C1-C2-C4-C5 -171°; C8-C9-S10-H38 59°; C8-C9-S11-O12 76°; C9-S11-N14-C15 -93°; S11-N14-C15-F16 124°", "relative_energy_kcal_per_mol": 3.03}
{"conformer": "4", "shape": "C1-C2-C4-C5 -58°; C8-C9-S10-H38 -175°; C8-C9-S11-O12 -167°; C9-S11-N14-C15 -90°; S11-N14-C15-F16 -112°", "relative_energy_kcal_per_mol": 3.59}
{"conformer": "5", "shape": "C1-C2-C4-C5 -46°; C8-C9-S10-H38 46°; C8-C9-S11-O12 176°; C9-S11-N14-C15 79°; S11-N14-C15-F16 -87°", "relative_energy_kcal_per_mol": 3.60}

**CC(C)[C@@H]1CCCC[C@](S)(S(=O)(=O)N(C(F)F)C(F)F)C1**

{"conformer": "1", "shape": "C1-C2-C4-C5 -168°; C8-C9-S10-H38 166°; C8-C9-S11-O12 -74°; C9-S11-N14-C15 -94°; S11-N14-C15-F16 131°", "relative_energy_kcal_per_mol": 0.00}
{"conformer": "2", "shape": "C1-C2-C4-C5 -57°; C8-C9-S10-H38 165°; C8-C9-S11-O12 -79°; C9-S11-N14-C15 92°; S11-N14-C15-F16 132°", "relative_energy_kcal_per_mol": 0.11}
{"conformer": "3", "shape": "C1-C2-C4-C5 -57°; C8-C9-S10-H38 173°; C8-C9-S11-O12 165°; C9-S11-N14-C15 87°; S11-N14-C15-F16 125°", "relative_energy_kcal_per_mol": 0.58}
{"conformer": "4", "shape": "C1-C2-C4-C5 75°; C8-C9-S10-H38 161°; C8-C9-S11-O12 -77°; C9-S11-N14-C15 -92°; S11-N14-C15-F16 132°", "relative_energy_kcal_per_mol": 0.65}
{"conformer": "5", "shape": "C1-C2-C4-C5 59°; C8-C9-S10-H38 -173°; C8-C9-S11-O12 -54°; C9-S11-N14-C15 -93°; S11-N14-C15-F16 -114°", "relative_energy_kcal_per_mol": 1.97}

**O/N=C/O/N=C/c1cnsn1**

{"conformer": "1", "shape": "H12-O1-N2-C3 179°; N2-C3-O4-N5 179°; C3-O4-N5-C6 180°; N5-C6-C7-C8 0°", "relative_energy_kcal_per_mol": 0.00}
{"conformer": "2", "shape": "H12-O1-N2-C3 179°; N2-C3-O4-N5 -1°; C3-O4-N5-C6 180°; N5-C6-C7-C8 0°", "relative_energy_kcal_per_mol": 1.20}
{"conformer": "3", "shape": "H12-O1-N2-C3 179°; N2-C3-O4-N5 180°; C3-O4-N5-C6 179°; N5-C6-C7-C8 180°", "relative_energy_kcal_per_mol": 2.90}
{"conformer": "4", "shape": "H12-O1-N2-C3 -179°; N2-C3-O4-N5 1°; C3-O4-N5-C6 -180°; N5-C6-C7-C8 179°", "relative_energy_kcal_per_mol": 5.14}

**O/N=C\O/N=C/c1cnsn1**

{"conformer": "1", "shape": "H12-O1-N2-C3 180°; N2-C3-O4-N5 180°; C3-O4-N5-C6 179°; N5-C6-C7-C8 0°", "relative_energy_kcal_per_mol": 0.00}
{"conformer": "2", "shape": "H12-O1-N2-C3 180°; N2-C3-O4-N5 -179°; C3-O4-N5-C6 180°; N5-C6-C7-C8 180°", "relative_energy_kcal_per_mol": 2.87}
{"conformer": "3", "shape": "H12-O1-N2-C3 0°; N2-C3-O4-N5 -179°; C3-O4-N5-C6 180°; N5-C6-C7-C8 -1°", "relative_energy_kcal_per_mol": 3.07}

**CP(C)c1cscn1**

{"conformer": "1", "shape": "C1-P2-C4-C5 -130°", "relative_energy_kcal_per_mol": 0.00}
{"conformer": "2", "shape": "C1-P2-C4-C5 51°", "relative_energy_kcal_per_mol": 3.24}

**CC(=O)Nc1cncc(C(C)=O)n1**

{"conformer": "1", "shape": "C1-C2-N4-C5 -179°; C2-N4-C5-C6 0°; C8-C9-C10-C11 -179°", "relative_energy_kcal_per_mol": 0.00}
{"conformer": "2", "shape": "C1-C2-N4-C5 0°; C2-N4-C5-C6 180°; C8-C9-C10-C11 -179°", "relative_energy_kcal_per_mol": 3.16}
{"conformer": "3", "shape": "C1-C2-N4-C5 179°; C2-N4-C5-C6 0°; C8-C9-C10-C11 0°", "relative_energy_kcal_per_mol": 3.42}
{"conformer": "4", "shape": "C1-C2-N4-C5 -2°; C2-N4-C5-C6 1°; C8-C9-C10-C11 180°", "relative_energy_kcal_per_mol": 4.58}
{"conformer": "5", "shape": "C1-C2-N4-C5 1°; C2-N4-C5-C6 179°; C8-C9-C10-C11 0°", "relative_energy_kcal_per_mol": 6.25}